**Tautomers, computed (gas phase, 298.15 K, ±3 kJ/mol)**

tautomer A: tautomer B; ΔH (A to B) (kJ/mol); ΔG (A to B) (kJ/mol)
O=C(O)CNS(=O)(=O)c1cccc([N+](=O)[O-])c1: O=[N+]([O-])c1cccc(S(=O)(=O)NC=C(O)O)c1; 74.7; 76.8
O=C(O)CNS(=O)(=O)c1ccccc1: O=S(=O)(NC=C(O)O)c1ccccc1; 80.6; 82.3
O=CCNS(=O)(=O)c1cccc(Br)c1: O=S(=O)(NC=CO)c1cccc(Br)c1; 38.2; 37.4
O=CCNS(=O)(=O)c1cccc(C(=O)O)c1: O=C(O)c1cccc(S(=O)(=O)NC=CO)c1; 14.1; 17.4
O=CCNS(=O)(=O)c1cccc(F)c1: O=S(=O)(NC=CO)c1cccc(F)c1; 14.2; 17.4
O=CCNS(=O)(=O)c1cccc(O)c1: O=S(=O)(NC=CO)c1cccc(O)c1; 17.0; 19.6
O=CCNS(=O)(=O)c1cccc(O)c1: O=CCNS(=O)(=O)C1=CC=CC(=O)C1; 70.1; 68.6
O=CCNS(=O)(=O)c1cccc(O)c1: O=C1C=CC=C(S(=O)(=O)NC=CO)C1; 90.7; 89.9
O=CCNS(=O)(=O)c1ccccc1: O=S(=O)(NC=CO)c1ccccc1; 26.7; 25.1
O=Cc1cccc(S(=O)(=O)NCC(=O)O)c1: O=Cc1cccc(S(=O)(=O)NC=C(O)O)c1; 75.3; 78.2
O=S(=O)(NCBr)c1cccc(O)c1: O=C1C=CC=C(S(=O)(=O)NCBr)C1; 72.2; 69.5
O=S(=O)(NCBr)c1cccc(S)c1: O=S(=O)(NCBr)C1=CC=CC(=S)C1; 98.6; 99.6
O=S(=O)(NCC1CC1)c1cccc(O)c1: O=C1C=CC=C(S(=O)(=O)NCC2CC2)C1; 72.0; 68.6
O=S(=O)(NCCl)c1cccc(O)c1: O=C1C=CC=C(S(=O)(=O)NCCl)C1; 70.9; 68.3